Conformers of N#CN(N)[C@H](Sc1ccccn1)[C@H]1CC[C@@]2(C(F)F)CCC[C@@H]2O1, calculated (gas phase, atoms numbered as in the SMILES, hydrogens last, machine-learned potential, ±0.1 kcal/mol):

conformer: shape | ΔE (kcal/mol)
1: C2-N3-N4-H25 -99°; C2-N3-C5-S6 -135°; N3-C5-S6-C7 73°; C5-S6-C7-C8 -167°; N3-C5-C13-C14 -159°; C5 on C13 axial; C17 on C16 axial; C20 on C16 equatorial; C22 on C23 equatorial; hydrogen bond N4-H···O24 2.25 Å | 0.00
2: C2-N3-N4-H25 97°; C2-N3-C5-S6 -112°; N3-C5-S6-C7 77°; C5-S6-C7-C8 -175°; N3-C5-C13-C14 -66°; hydrogen bond N4-H···O24 2.29 Å | 1.75
3: C2-N3-N4-H25 98°; C2-N3-C5-S6 -111°; N3-C5-S6-C7 78°; C5-S6-C7-C8 -175°; N3-C5-C13-C14 -64° | 1.93
4: C2-N3-N4-H25 -162°; C2-N3-C5-S6 -108°; N3-C5-S6-C7 64°; C5-S6-C7-C8 117°; N3-C5-C13-C14 -67°; hydrogen bond N4-H···O24 2.24 Å; hydrogen bond N4-H···N12 2.27 Å | 2.62
5: C2-N3-N4-H25 47°; C2-N3-C5-S6 -81°; N3-C5-S6-C7 96°; C5-S6-C7-C8 -175°; N3-C5-C13-C14 77° | 3.36